Enthalpies of homolysis of CC#CCSSC (computed, isolated molecules, 298.15 K, machine-learned potential, ±1.8 kJ/mol)

bond: radicals formed | enthalpy of homolysis (kJ/mol)
- C-S: [CH2]C#CC + CS[S] | 194
- C-S: CC#CCS[S] + [CH3] (methyl radical) | 247
- S-S: CC#CC[S] + C[S] | 275
- C-H: CC#C[CH]SSC + [H] (hydrogen atom) | 355
- C-H: [CH2]C#CCSSC + [H] (hydrogen atom) | 379
- C-H: [CH2]SSCC#CC + [H] (hydrogen atom) | 401
- C-C: [C]#CC + [CH2]SSC | 492
- C-C: [CH3] (methyl radical) + [C]#CCSSC | 526